**Torsional profiles, computed (isolated molecules, the rest relaxed at each angle, atoms numbered as in the SMILES, hydrogens last, ±0.4 kJ/mol)**

C=NOC(C)=O

N2-O3-C4-C5 angle (degrees): energy (kJ/mol)
- 0: 0.0
- 15: 1.6
- 30: 6.2
- 45: 13.7
- 60: 21.9
- 75: 29.6
- 90: 34.6
- 105: 33.5
- 120: 26.2
- 135: 16.2
- 150: 7.5
- 165: 2.5
- 180: 1.2
- 195: 2.5
- 210: 7.5
- 225: 16.2
- 240: 26.2
- 255: 33.5
- 270: 34.6
- 285: 29.6
- 300: 21.9
- 315: 13.7
- 330: 6.2
- 345: 1.6

NCn1ccc(=O)cc1

N1-C2-N3-C4 angle (degrees): energy (kJ/mol)
- 0: 11.3
- 15: 10.6
- 30: 8.8
- 45: 6.3
- 60: 3.0
- 75: 0.4
- 90: 0.0
- 105: 1.2
- 120: 3.1
- 135: 5.2
- 150: 7.4
- 165: 9.7
- 180: 11.3
- 195: 9.7
- 210: 7.4
- 225: 5.2
- 240: 3.1
- 255: 1.2
- 270: 0.0
- 285: 0.4
- 300: 3.0
- 315: 6.3
- 330: 8.8
- 345: 10.6